Calculated positions (Å) and forces (eV/Å, ±0.009), a distorted molecule. Atoms in the order of the SMILES, hydrogens last

N[C@@H]1C=C[C@H](c2ccccc2)C=C1

Energy above the relaxed shape: 0.383 eV

Positions:
N1 1.540 0.118 3.268
C2 1.035 1.224 2.440
C3 -0.439 1.143 2.166
C4 -0.975 1.090 0.946
C5 -0.168 1.126 -0.321
C6 -0.480 -0.086 -1.183
C7 -0.182 -1.352 -0.838
C8 -0.422 -2.481 -1.513
C9 -1.067 -2.336 -2.739
C10 -1.416 -1.068 -3.186
C11 -1.124 0.050 -2.409
C12 1.304 1.224 -0.046
C13 1.836 1.269 1.176
H14 1.066 0.107 4.162
H15 1.321 -0.761 2.812
H16 1.238 2.136 3.011
H17 -1.088 1.104 3.035
H18 -2.048 1.003 0.830
H19 -0.473 2.007 -0.898
H20 0.373 -1.475 0.208
H21 -0.143 -3.465 -1.161
H22 -1.292 -3.206 -3.340
H23 -1.915 -0.947 -4.137
H24 -1.398 1.036 -2.761
H25 1.953 1.239 -0.914
H26 2.910 1.313 1.300

Forces:
N1 0.012 -0.004 -0.018
C2 0.015 -0.007 0.012
C3 -0.034 0.001 0.002
C4 0.018 -0.009 0.011
C5 0.044 -0.149 0.091
C6 -0.894 1.589 -1.414
C7 3.126 -0.490 5.941
C8 -0.850 -1.392 -1.914
C9 -0.118 -0.330 -0.302
C10 -0.024 0.002 -0.031
C11 -0.144 0.396 -0.230
C12 0.058 -0.014 0.010
C13 -0.018 -0.001 -0.035
H14 -0.011 0.005 0.017
H15 -0.006 0.004 0.004
H16 0.000 -0.008 -0.006
H17 0.016 0.002 -0.017
H18 -0.005 -0.004 -0.001
H19 -0.003 -0.058 -0.013
H20 -1.152 0.271 -2.154
H21 0.041 0.174 0.123
H22 -0.032 0.012 -0.061
H23 0.009 -0.003 0.020
H24 -0.030 0.002 -0.054
H25 -0.017 0.001 0.018
H26 -0.005 0.009 0.000